Calculated isomers (isolated molecules, 298.15 K):

C20H29F2NO (±0.3 kcal/mol):

isomer	enthalpy above the lowest of these (kcal/mol)
CN(C(F)F)[C@]1(OCc2ccccc2)CCC[C@H]2CCCCC[C@@H]21	3.3
CN(C(F)F)[C@]1(OCc2ccccc2)CCC[C@H]2CCCCC[C@H]21	2.9
CN(C(F)F)[C@]1(OCc2ccccc2)CCC[C@@H]2CCCCC[C@@H]21	0.0
CN(C(F)F)[C@]1(OCc2ccccc2)CCC[C@@H]2CCCCC[C@H]21	2.6

C12H14O2S (±0.2 kcal/mol):

isomer	enthalpy above the lowest of these (kcal/mol)
C=C[C@H](O/C=C/S)c1ccc(OC)cc1	1.4
C=C[C@H](O/C=C\S)c1ccc(OC)cc1	0.0

C6H10ClN (±0.18 kcal/mol):

isomer	enthalpy above the lowest of these (kcal/mol)
Cl[N@]1C[C@H]1C1CCC1	0.0
Cl[N@]1C[C@@H]1C1CCC1	2.0

C8H12F3NO (±0.2 kcal/mol):

isomer	enthalpy above the lowest of these (kcal/mol)
C=C[C@H](COC)N/C=C/C(F)(F)F	0.0
C=C[C@H](COC)N/C=C\C(F)(F)F	1.6

C7H11NO (±0.4 kcal/mol):

isomer	enthalpy above the lowest of these (kcal/mol)
CC(=O)N[C@H]1C=CCC1	6.7
C=C(NC(C)=O)C1CC1	27.2
CC1=CCC[C@H]1C(N)=O	0.0
CC(=O)NC1=CCCC1	4.3
NC/C(=C/C=O)C1CC1	48.2

C10H9FO2 (±0.2 kcal/mol):

isomer	enthalpy above the lowest of these (kcal/mol)
O=C(/C=C\F)OCc1ccccc1	3.0
O=C(/C=C/F)OCc1ccccc1	0.0

C8H11BrO (±0.2 kcal/mol):

isomer	enthalpy above the lowest of these (kcal/mol)
O=C(/C=C/CBr)CC1CC1	0.0
O=C(/C=C\CBr)CC1CC1	1.2

C10H11FO (±0.2 kcal/mol):

isomer	enthalpy above the lowest of these (kcal/mol)
O[C@H](/C=C/CF)c1ccccc1	0.0
O[C@H](/C=C\CF)c1ccccc1	2.5